**Calculated bonds broken and formed (isolated molecules, 298.15 K, bond dissociation enthalpies in kcal/mol, ±0.5 kcal/mol)**

CCC(O)CC(C)C + N → CCC(N)CC(C)C + O; broken C-O in CCC(O)CC(C)C 95.4, N-H in N 107.2; formed C-N in CCC(N)CC(C)C 85.5, O-H in O 118.6; ΔH 202.6 - 204.1 = -1.5 kcal/mol

COC(=O)CN(C)C(C)=O + OO → COC(=O)CN(C)C(=O)CO + O; broken C-H in COC(=O)CN(C)C(C)=O 99.1, O-O in OO 50.1; formed C-O in COC(=O)CN(C)C(=O)CO 93.4, H-O in O 118.6; ΔH 149.2 - 212.0 = -62.8 kcal/mol